## Computed bond dissociation enthalpies of OCC#CCl (isolated molecules, 298.15 K, ±0.017 eV)

bond: radicals formed, bond dissociation enthalpy (eV)
C-O: [OH] + [CH2]C#CCl, 3.480
C-C: [CH2]O + [C]#CCl, 5.151
C-Cl: [C]#CCO + [Cl], 4.754
O-H: [O]CC#CCl + [H], 4.607
C-H: O[CH]C#CCl + [H], 3.623